Bond dissociation enthalpies of CCC1COC(C(N)=O)C1, calculated (isolated molecules, 298.15 K, from a machine-learned potential, ±2 kJ/mol):

{"bond": "C-C", "radicals_formed": "[CH3] (methyl radical) + [CH2]C1COC(C(N)=O)C1", "bond_dissociation_enthalpy_kj_per_mol": 374}
{"bond": "C-C", "radicals_formed": "[CH2]C (ethyl radical) + NC(=O)C1C[CH]CO1", "bond_dissociation_enthalpy_kj_per_mol": 367}
{"bond": "C-C", "radicals_formed": "CCC1C[CH]OC1 + N[C]=O", "bond_dissociation_enthalpy_kj_per_mol": 354}
{"bond": "C-N", "radicals_formed": "CCC1COC([C]=O)C1 + [NH2] (amino radical)", "bond_dissociation_enthalpy_kj_per_mol": 427}
{"bond": "C-H", "radicals_formed": "[CH2]CC1COC(C(N)=O)C1 + [H] (hydrogen atom)", "bond_dissociation_enthalpy_kj_per_mol": 424}
{"bond": "C-H", "radicals_formed": "C[CH]C1COC(C(N)=O)C1 + [H] (hydrogen atom)", "bond_dissociation_enthalpy_kj_per_mol": 414}
{"bond": "C-H", "radicals_formed": "CC[C]1COC(C(N)=O)C1 + [H] (hydrogen atom)", "bond_dissociation_enthalpy_kj_per_mol": 407}
{"bond": "C-H", "radicals_formed": "CCC1[CH]OC(C(N)=O)C1 + [H] (hydrogen atom)", "bond_dissociation_enthalpy_kj_per_mol": 397}
{"bond": "C-H", "radicals_formed": "CCC1CO[C](C(N)=O)C1 + [H] (hydrogen atom)", "bond_dissociation_enthalpy_kj_per_mol": 360}
{"bond": "N-H", "radicals_formed": "CCC1COC(C([NH])=O)C1 + [H] (hydrogen atom)", "bond_dissociation_enthalpy_kj_per_mol": 484}
{"bond": "C-H", "radicals_formed": "CCC1[CH]C(C(N)=O)OC1 + [H] (hydrogen atom)", "bond_dissociation_enthalpy_kj_per_mol": 416}